**Bond strengths, calculated (gas phase, 298.15 K, some bonds left out, ±2 kJ/mol)**

CC(C)CC=CCC=[N+]=[N-]

bond: radicals formed | bond dissociation enthalpy (kJ/mol)
C-C: [CH2]C=CCC(C)C + [CH]=[N+]=[N-] | 297.8
C-C: isopropyl radical (C[CH]C) + [CH2]C=CCC=[N+]=[N-] | 308.3
C-H: CC(C)CC=C[CH]C=[N+]=[N-] + hydrogen atom ([H]) | 311.2
C-C: [CH]=CCC(C)C + [CH2]C=[N+]=[N-] | 345.8
C-H: CC(C)[CH]C=CCC=[N+]=[N-] + hydrogen atom ([H]) | 359.4
C-C: methyl radical ([CH3]) + C[CH]CC=CCC=[N+]=[N-] | 371.7
C-H: CC(C)CC=CC[C]=[N+]=[N-] + hydrogen atom ([H]) | 402.1
C-H: C[C](C)CC=CCC=[N+]=[N-] + hydrogen atom ([H]) | 407.1
C-C: [CH2]C(C)C + [CH]=CCC=[N+]=[N-] | 425.1
C-H: [CH2]C(C)CC=CCC=[N+]=[N-] + hydrogen atom ([H]) | 425.9
C-H: CC(C)C[C]=CCC=[N+]=[N-] + hydrogen atom ([H]) | 453.0
C-H: CC(C)CC=[C]CC=[N+]=[N-] + hydrogen atom ([H]) | 454.1

CCc1ccc(S(C)(=O)=O)nc1

C-S: CCc1ccc([S](=O)=O)nc1 + methyl radical ([CH3]) | 305.2
C-S: CCc1cc[c]nc1 + C[S](=O)=O | 323.3
C-C: methyl radical ([CH3]) + [CH2]c1ccc(S(C)(=O)=O)nc1 | 326.5
C-H: C[CH]c1ccc(S(C)(=O)=O)nc1 + hydrogen atom ([H]) | 364.7
C-H: [CH2]Cc1ccc(S(C)(=O)=O)nc1 + hydrogen atom ([H]) | 426.3
C-C: ethyl radical ([CH2]C) + CS(=O)(=O)c1cc[c]cn1 | 435.8
C-H: [CH2]S(=O)(=O)c1ccc(CC)cn1 + hydrogen atom ([H]) | 438.2
C-H: CCc1[c]nc(S(C)(=O)=O)cc1 + hydrogen atom ([H]) | 452.3
C-H: CCc1[c]cc(S(C)(=O)=O)nc1 + hydrogen atom ([H]) | 469.9
C-H: CCc1c[c]c(S(C)(=O)=O)nc1 + hydrogen atom ([H]) | 483.6

OC(O)([SiH3])CS

C-Si: O[C](O)CS + [SiH3] | 317.9
C-S: [CH2]C(O)(O)[SiH3] + sulfanyl radical ([SH]) | 321.4
C-C: O[C](O)[SiH3] + [CH2]S | 326.8
S-H: OC(O)([SiH3])C[S] + hydrogen atom ([H]) | 369.0
C-O: hydroxyl radical ([OH]) + O[C]([SiH3])CS | 381.7
Si-H: OC(O)([SiH2])CS + hydrogen atom ([H]) | 386.7
C-H: OC(O)([SiH3])[CH]S + hydrogen atom ([H]) | 397.0
O-H: [O]C(O)([SiH3])CS + hydrogen atom ([H]) | 399.1

O=C(O)CS

C-S: [CH2]C(=O)O + sulfanyl radical ([SH]) | 287.3
C-H: O=C(O)[CH]S + hydrogen atom ([H]) | 349.9
C-C: O=[C]O + [CH2]S | 352.5
S-H: O=C(O)C[S] + hydrogen atom ([H]) | 367.5
C-O: O=[C]CS + hydroxyl radical ([OH]) | 452.1
O-H: [O]C(=O)CS + hydrogen atom ([H]) | 457.6

CC(=O)NCNCS(C)(=O)=O

C-S: CC(=O)NCNC[S](=O)=O + methyl radical ([CH3]) | 281.0
C-N: [CH2]NC(C)=O + CS(=O)(=O)C[NH] | 348.1
C-C: methyl radical ([CH3]) + CS(=O)(=O)CNCN[C]=O | 374.2
C-H: CC(=O)NCN[CH]S(C)(=O)=O + hydrogen atom ([H]) | 375.4
C-N: CC(=O)NC[NH] + [CH2]S(C)(=O)=O | 375.8
C-N: CC([NH])=O + [CH2]NCS(C)(=O)=O | 389.7
C-H: CC(=O)N[CH]NCS(C)(=O)=O + hydrogen atom ([H]) | 391.9
N-H: CC(=O)NC[N]CS(C)(=O)=O + hydrogen atom ([H]) | 409.8
C-H: [CH2]C(=O)NCNCS(C)(=O)=O + hydrogen atom ([H]) | 410.3
C-N: acetyl radical (C[C]=O) + CS(=O)(=O)CNC[NH] | 419.7
C-H: [CH2]S(=O)(=O)CNCNC(C)=O + hydrogen atom ([H]) | 436.7
N-H: CC(=O)[N]CNCS(C)(=O)=O + hydrogen atom ([H]) | 456.8

CN(C)N1CCOC(C#N)C1

N-N: C[N]C + N#CC1C[N]CCO1 | 246.2
C-N: methyl radical ([CH3]) + C[N]N1CCOC(C#N)C1 | 272.4
C-H: CN(C)N1CCO[C](C#N)C1 + hydrogen atom ([H]) | 372.9
C-H: CN(C)N1[CH]C(C#N)OCC1 + hydrogen atom ([H]) | 387.3
C-H: [CH2]N(C)N1CCOC(C#N)C1 + hydrogen atom ([H]) | 388.9
C-H: CN(C)N1[CH]COC(C#N)C1 + hydrogen atom ([H]) | 390.9
C-H: CN(C)N1C[CH]OC(C#N)C1 + hydrogen atom ([H]) | 412.3
C-C: CN(C)N1C[CH]OCC1 + [C]#N | 482.9

CN(CS)C(=O)CBr

C-Br: [CH2]C(=O)N(C)CS + bromine atom ([Br]) | 271.4
C-S: [CH2]N(C)C(=O)CBr + sulfanyl radical ([SH]) | 286.3
C-C: CN([C]=O)CS + [CH2]Br | 351.0
C-N: C[N]C(=O)CBr + [CH2]S | 355.0
S-H: CN(C[S])C(=O)CBr + hydrogen atom ([H]) | 370.5
C-N: methyl radical ([CH3]) + O=C(CBr)[N]CS | 376.6
C-N: C[N]CS + O=[C]CBr | 381.0
C-H: CN([CH]S)C(=O)CBr + hydrogen atom ([H]) | 390.3
C-H: [CH2]N(CS)C(=O)CBr + hydrogen atom ([H]) | 393.0